## Calculated geometry and vibrations (isolated molecules, Å, at the energy minimum)

### N#C[C@H]1[C@@H](C(N)=O)CN1/C=C\c1ccccc1, C13H13N3O

Harmonic vibrations (cm^-1): 29, 37, 52, 65, 97, 105, 121, 185, 205, 254, 268, 296, 319, 403, 413, 438, 447, 491, 502, 543, 559, 574, 597, 627, 704, 712, 723, 747, 777, 786, 788, 852, 864, 881, 942, 944, 952, 993, 1007, 1012, 1017, 1049, 1055, 1068, 1096, 1110, 1134, 1169, 1171, 1173, 1198, 1219, 1233, 1258, 1309, 1315, 1328, 1338, 1356, 1364, 1398, 1444, 1482, 1518, 1532, 1622, 1627, 1651, 1694, 1774, 2292, 3026, 3041, 3138, 3162, 3163, 3175, 3177, 3184, 3189, 3197, 3209, 3563, 3703
Zero-point energy: 150.4 kcal/mol
Entropy at 298.15 K (vibrations below 60 cm^-1 counted as 60): 520.5 J/(mol K)
Rotational constants (GHz): 0.923, 0.273, 0.235

30
N#C[C@H]1[C@@H](C(N)=O)CN1/C=C\c1ccccc1 C13H13N3O
C 1.1896 -3.0376 0.9138
C -1.9779 2.8815 1.9751
C -0.1516 1.7857 0.8468
C -0.3370 -1.1900 -0.0420
C 0.5312 0.3720 -1.8390
H 2.1707 -1.2346 0.8486
N 0.7344 -0.6665 -0.9256
H 0.8219 1.3144 0.8810
H -0.2565 2.1594 -2.4952
H 1.0107 0.2030 -2.7961
H -0.3507 -0.7719 0.9599
H 2.7647 -2.3813 1.9978
H -0.2356 2.1092 2.9633
H -1.3243 -1.0902 -0.4996
C -2.0146 2.6215 -0.4202
H -2.5063 2.7769 -1.3716
H -2.4386 3.2371 2.8854
H 0.3881 -2.2253 -2.3573
C 0.2619 -2.6033 -0.2049
H -3.5639 3.5791 0.7063
C 0.9734 -2.0196 -1.4559
C -0.7853 1.9546 -0.3880
C -2.6096 3.0735 0.7499
C -0.1625 1.5032 -1.6399
H -0.4247 -3.4175 -0.4022
N 2.0325 -2.0775 1.3809
C -0.7433 2.2433 2.0183
C 2.3744 -2.3475 -1.7210
O 1.1441 -4.1634 1.3658
N 3.4850 -2.5884 -1.9345

### CN(C)c1csc(Br)n1, C5H7BrN2S

Harmonic vibrations (cm^-1): 65, 126, 142, 193, 221, 239, 277, 292, 331, 382, 512, 524, 558, 661, 696, 716, 866, 905, 1008, 1044, 1085, 1130, 1163, 1180, 1250, 1310, 1380, 1445, 1464, 1486, 1497, 1504, 1512, 1524, 1594, 2973, 2986, 3086, 3101, 3136, 3170, 3273
Zero-point energy: 74.3 kcal/mol
Entropy at 298.15 K (vibrations below 60 cm^-1 counted as 60): 408.9 J/(mol K)
Rotational constants (GHz): 2.181, 0.508, 0.417

16
CN(C)c1csc(Br)n1 C5H7BrN2S
C 1.8667 0.3131 0.1184
H 2.6258 0.6518 -0.5832
H -1.9317 -1.0946 -0.9352
S -2.8496 -0.2640 1.1832
C 0.5714 -0.5436 -1.7557
C -1.6842 0.6693 2.0232
H -0.3064 -0.3129 -2.3570
H 0.5657 -1.6166 -1.5224
N 0.5851 0.2796 -0.5681
C -1.6973 -0.5000 -0.0714
C -0.5362 0.1682 0.2314
H 2.1531 -0.6750 0.4987
H 1.4571 -0.3211 -2.3454
Br -2.0919 1.4129 3.6884
N -0.5412 0.8262 1.4453
H 1.8138 1.0068 0.9499

### COCc1cccc(CC(F)(F)F)c1, C10H11F3O

Harmonic vibrations (cm^-1): 22, 26, 56, 78, 101, 145, 207, 231, 236, 304, 312, 366, 405, 435, 454, 504, 536, 541, 609, 622, 687, 714, 760, 816, 854, 912, 923, 932, 958, 973, 996, 1018, 1031, 1103, 1125, 1150, 1176, 1183, 1187, 1189, 1225, 1270, 1287, 1299, 1315, 1341, 1346, 1392, 1401, 1474, 1480, 1487, 1497, 1501, 1517, 1527, 1642, 1660, 2996, 3002, 3065, 3078, 3085, 3135, 3146, 3173, 3179, 3183, 3203
Zero-point energy: 122.6 kcal/mol
Entropy at 298.15 K (vibrations below 60 cm^-1 counted as 60): 480.9 J/(mol K)
Rotational constants (GHz): 1.071, 0.418, 0.339

25
COCc1cccc(CC(F)(F)F)c1 C10H11F3O
C 1.6315 1.8120 0.4133
C 0.7136 -0.4561 -2.4986
H 1.8207 -2.7421 -1.9359
C -0.5259 0.2958 -0.4456
C -1.8764 0.9502 1.5660
H 0.1903 0.0871 -3.2854
F -0.8254 0.0857 3.4972
H 0.3956 2.3486 2.0829
F -1.6260 -1.3390 2.0942
H -2.0585 1.8889 2.0870
H 2.6394 1.0850 -1.3385
H 0.8024 -2.2699 -0.5562
C 0.6424 0.3181 -1.2045
H 2.4739 2.3991 0.7503
H -2.7437 0.7304 0.9462
H 0.2730 -3.5684 -1.6467
H 1.7620 -0.5634 -2.8013
F -2.9572 -0.1720 3.3222
C 0.7893 -2.6150 -1.5927
H -1.3588 -0.3083 -0.7830
C 0.4633 1.7845 1.1623
C -1.8156 -0.1252 2.6224
O 0.0899 -1.7184 -2.4316
C 1.7227 1.0742 -0.7630
C -0.6226 1.0182 0.7390

### CC(=O)NC(=O)CCc1ccccc1, C11H13NO2

Harmonic vibrations (cm^-1): 12, 27, 39, 74, 106, 124, 182, 200, 238, 327, 357, 363, 406, 411, 499, 544, 557, 570, 621, 629, 677, 713, 737, 764, 782, 840, 861, 905, 937, 967, 989, 1004, 1007, 1019, 1034, 1048, 1051, 1066, 1100, 1145, 1174, 1200, 1213, 1231, 1250, 1302, 1331, 1354, 1368, 1375, 1417, 1458, 1480, 1486, 1488, 1497, 1507, 1534, 1632, 1654, 1770, 1788, 3055, 3059, 3069, 3108, 3118, 3145, 3163, 3174, 3179, 3187, 3196, 3208, 3610
Zero-point energy: 139.7 kcal/mol
Entropy at 298.15 K (vibrations below 60 cm^-1 counted as 60): 481.8 J/(mol K)
Rotational constants (GHz): 0.955, 0.518, 0.422

27
CC(=O)NC(=O)CCc1ccccc1 C11H13NO2
C 1.0648 0.6930 -1.1951
C 2.0939 -1.2777 -0.2894
H -0.9115 -0.8715 1.7205
H 3.8476 -0.9612 0.9036
H -1.9033 -2.4269 -1.0591
N -1.4793 -0.2296 1.1907
C 3.0396 0.8891 0.1733
H -2.7498 2.7951 1.9564
C -1.8045 0.9231 1.9188
H 2.1225 -2.3547 -0.1763
H -3.5333 1.6089 0.8679
H -2.0468 2.3659 0.3674
O -1.4314 0.9892 3.0677
H 0.2813 1.1550 -1.7824
C -2.5884 1.9999 1.2367
H 3.7949 1.5001 0.6462
H 0.3865 -2.4831 -2.0049
H -0.4747 -1.0221 -2.4833
C 2.0373 1.4804 -0.5872
C 1.0810 -0.6941 -1.0515
C -0.0167 -1.5383 -1.6403
C -1.1096 -1.8360 -0.6031
H 2.0119 2.5544 -0.7081
H -0.6913 -2.4028 0.2291
O -2.3600 0.1747 -0.8835
C 3.0676 -0.4940 0.3191
C -1.7280 -0.5369 -0.1329